Enthalpies of homolysis, computed (isolated molecules, 298.15 K, from a machine-learned potential, ±0.5 kcal/mol)

**C1CC2COCOC2O1**

| bond | radicals formed | enthalpy of homolysis (kcal/mol) |
| --- | --- | --- |
| C-H | C1C[C]2COCOC2O1 + [H] | 100.1 |
| C-H | [CH]1COC2OCOCC12 + [H] | 99.2 |
| C-H | C1CC2COCO[C]2O1 + [H] | 97.7 |
| C-H | [CH]1OCC2CCOC2O1 + [H] | 96.1 |
| C-H | [CH]1OCOC2OCCC12 + [H] | 95.8 |
| C-H | [CH]1CC2COCOC2O1 + [H] | 95.0 |

**C1CC2CONC2N1**

| bond | radicals formed | enthalpy of homolysis (kcal/mol) |
| --- | --- | --- |
| C-H | C1C[C]2CONC2N1 + [H] | 103.3 |
| C-H | [CH]1CNC2NOCC12 + [H] | 99.2 |
| N-H | C1CC2CONC2[N]1 + [H] | 96.3 |
| C-H | C1CC2CON[C]2N1 + [H] | 95.7 |
| C-H | [CH]1ONC2NCCC12 + [H] | 94.8 |
| C-H | [CH]1CC2CONC2N1 + [H] | 92.7 |
| N-H | C1CC2CO[N]C2N1 + [H] | 81.8 |

**C1CC2COSC2N1**

| bond | radicals formed | enthalpy of homolysis (kcal/mol) |
| --- | --- | --- |
| C-H | C1C[C]2COSC2N1 + [H] | 100.6 |
| C-H | [CH]1CNC2SOCC12 + [H] | 97.8 |
| C-H | [CH]1OSC2NCCC12 + [H] | 97.5 |
| C-H | [CH]1CC2COSC2N1 + [H] | 92.5 |
| N-H | C1CC2COSC2[N]1 + [H] | 92.4 |
| C-H | C1CC2COS[C]2N1 + [H] | 90.8 |

**C1CC2CSC2C1**

| bond | radicals formed | enthalpy of homolysis (kcal/mol) |
| --- | --- | --- |
| C-H | C1C[C]2CSC2C1 + [H] | 100.2 |
| C-H | [CH]1CC2CSC2C1 + [H] | 99.7 |
| C-H | C1C[C]2SCC2C1 + [H] | 98.1 |
| C-H | [CH]1CCC2SCC12 + [H] | 98.0 |
| C-H | [CH]1CCC2CSC12 + [H] | 97.0 |
| C-H | [CH]1SC2CCCC12 + [H] | 92.9 |